Reaction enthalpies from bond strengths, calculated (gas phase, 298.15 K, bond dissociation enthalpies in kJ/mol, ±2 kJ/mol)

CC(=O)NCC#CCF + O → CC(=O)NCC#CCO + F: ΔH -2.8 kJ/mol
  broken: C-F in CC(=O)NCC#CCF 409.4, O-H in O 496.4
  formed: C-O in CC(=O)NCC#CCO 338.3, F-H in F 570.3